# Conformers (calculated, isolated molecules, atoms numbered as in the SMILES, hydrogens last, from a machine-learned potential, ±0.1 kcal/mol)

## C=CCC(=C=O)CCl

conformer	shape	relative energy (kcal/mol)
1	C1-C2-C3-C4 110°; C2-C3-C4-C5 119°; C3-C4-C7-Cl8 -68°	0.00
2	C1-C2-C3-C4 13°; C2-C3-C4-C5 -111°; C3-C4-C7-Cl8 68°	0.68
3	C1-C2-C3-C4 -121°; C2-C3-C4-C5 74°; C3-C4-C7-Cl8 66°	1.80
4	C1-C2-C3-C4 121°; C2-C3-C4-C5 121°; C3-C4-C7-Cl8 85°	1.80
5	C1-C2-C3-C4 -2°; C2-C3-C4-C5 76°; C3-C4-C7-Cl8 71°	2.35

## CS(=O)(=O)C(=N)Cc1ccc(C#N)cc1

conformer	shape	relative energy (kcal/mol)
1	C1-S2-C5-N6 101°; S2-C5-C7-C8 66°; C5-C7-C8-C9 -111°; hydrogen bond N6-H···O3 2.25 Å	0.00
2	C1-S2-C5-N6 0°; S2-C5-C7-C8 -179°; C5-C7-C8-C9 -90°	0.17
3	C1-S2-C5-N6 0°; S2-C5-C7-C8 120°; C5-C7-C8-C9 107°	1.31
4	C1-S2-C5-N6 -107°; S2-C5-C7-C8 94°; C5-C7-C8-C9 77°; hydrogen bond N6-H···O4 2.26 Å	1.72

## C=C(C)/C=C/[C@@H]1C[C@@H]1c1ccc(N)cc1

conformer	shape	relative energy (kcal/mol)
1	C1-C2-C4-C5 -180°; C4-C5-C6-C7 -149°; C7-C8-C9-C10 44°; C11-C12-N13-H29 27°	0.00
2	C1-C2-C4-C5 -180°; C4-C5-C6-C7 -147°; C7-C8-C9-C10 -139°; C11-C12-N13-H29 27°	0.00
3	C1-C2-C4-C5 179°; C4-C5-C6-C7 -19°; C7-C8-C9-C10 -150°; C11-C12-N13-H29 156°	1.68
4	C1-C2-C4-C5 -178°; C4-C5-C6-C7 17°; C7-C8-C9-C10 38°; C11-C12-N13-H29 -155°	1.80

## C=C(C)/C=C/[C@@H]1C[C@H]1c1ccc(N)cc1

conformer	shape	relative energy (kcal/mol)
1	C1-C2-C4-C5 180°; C4-C5-C6-C7 -14°; C7-C8-C9-C10 29°; C11-C12-N13-H29 -156°	0.00
2	C1-C2-C4-C5 180°; C4-C5-C6-C7 93°; C7-C8-C9-C10 -146°; C11-C12-N13-H29 27°	0.57
3	C1-C2-C4-C5 -180°; C4-C5-C6-C7 93°; C7-C8-C9-C10 -40°; C11-C12-N13-H29 156°	0.90
4	C1-C2-C4-C5 -180°; C4-C5-C6-C7 28°; C7-C8-C9-C10 133°; C11-C12-N13-H29 27°	1.05
5	C1-C2-C4-C5 37°; C4-C5-C6-C7 -144°; C7-C8-C9-C10 -53°; C11-C12-N13-H29 -156°	2.53

## C=C(C)/C=C\[C@@H]1C[C@H]1c1ccc(N)cc1

conformer	shape	relative energy (kcal/mol)
1	C1-C2-C4-C5 -40°; C4-C5-C6-C7 -168°; C7-C8-C9-C10 -151°; C11-C12-N13-H29 156°	0.00
2	C1-C2-C4-C5 180°; C4-C5-C6-C7 -155°; C7-C8-C9-C10 -154°; C11-C12-N13-H29 27°	0.14
3	C1-C2-C4-C5 178°; C4-C5-C6-C7 -155°; C7-C8-C9-C10 31°; C11-C12-N13-H29 28°	0.14
4	C1-C2-C4-C5 179°; C4-C5-C6-C7 -153°; C7-C8-C9-C10 -39°; C11-C12-N13-H29 155°	0.63
5	C1-C2-C4-C5 -41°; C4-C5-C6-C7 -163°; C7-C8-C9-C10 -22°; C11-C12-N13-H29 -26°	0.72

## CC(=O)N[C@@H]1C[C@@H](Br)OC1=O

conformer	shape	relative energy (kcal/mol)
1	C1-C2-N4-C5 -171°; C2-N4-C5-C6 -72°	0.00
2	C1-C2-N4-C5 170°; C2-N4-C5-C6 67°	0.71
3	C1-C2-N4-C5 173°; C2-N4-C5-C6 63°	2.47
4	C1-C2-N4-C5 -170°; C2-N4-C5-C6 -74°	4.45
5	C1-C2-N4-C5 14°; C2-N4-C5-C6 -81°	4.88